Reaction thermochemistry, calculated (gas phase, 298.15 K, ±2 kJ/mol)

{"reaction": "CSC1=CCCS1(=O)=O + hydrogen chloride (Cl) = CSC1(Cl)CCCS1(=O)=O", "heat_of_reaction_kj_per_mol": -42.5}
{"reaction": "CC(C)(O)CC1CC1 + methane (C) = 2-propanol (CC(C)O) + ethylcyclopropane (CCC1CC1)", "heat_of_reaction_kj_per_mol": 29.6}
{"reaction": "CC(C)(CCN)[N+](=O)[O-] + chlorine (ClCl) = CC(C)(CC(N)Cl)[N+](=O)[O-] + hydrogen chloride (Cl)", "heat_of_reaction_kj_per_mol": -149.5}
{"reaction": "C=CCNC=CCC + water (O) = CCC=CNCCCO", "heat_of_reaction_kj_per_mol": -40.5}
{"reaction": "ClCC1C=CCOO1 + water (O) = OCC1C=CCOO1 + hydrogen chloride (Cl)", "heat_of_reaction_kj_per_mol": 16.7}
{"reaction": "CC(C)O[N+](=O)[O-] + chlorine (ClCl) = CC(CCl)O[N+](=O)[O-] + hydrogen chloride (Cl)", "heat_of_reaction_kj_per_mol": -109.7}